Tautomeric equilibria (calculated, isolated molecules, 298.15 K, ±1.4 kJ/mol)

tautomer A: tautomer B | ΔH (A to B) (kJ/mol) | ΔG (A to B) (kJ/mol)
- S=C1CC=C(S)S1: Sc1ccc(S)s1 | -38 | -40
- S=C1CCC(=S)S1: Sc1ccc(S)s1 | -17 | -23